## Computed bond dissociation enthalpies (gas phase, 298.15 K, ±1.9 kJ/mol)

### NCc1ccccn1

bond: radicals formed, bond dissociation enthalpy (kJ/mol)
- C-N: [NH2] + [CH2]c1ccccn1, 313
- C-C: [CH2]N + [c]1ccccn1, 385
- N-H: [NH]Cc1ccccn1 + [H], 416
- C-H: N[CH]c1ccccn1 + [H], 337
- C-H: NCc1[c]cccn1 + [H], 472
- C-H: NCc1c[c]ccn1 + [H], 467
- C-H: NCc1cc[c]cn1 + [H], 474
- C-H: NCc1ccc[c]n1 + [H], 447

### CNNc1ccccn1

- C-N: [CH3] + [NH]Nc1ccccn1, 265
- N-N: C[NH] + [NH]c1ccccn1, 238
- C-N: CN[NH] + [c]1ccccn1, 351
- C-H: [CH2]NNc1ccccn1 + [H], 394
- N-H: C[N]Nc1ccccn1 + [H], 323
- N-H: CN[N]c1ccccn1 + [H], 303
- C-H: CNNc1[c]cccn1 + [H], 473
- C-H: CNNc1c[c]ccn1 + [H], 468
- C-H: CNNc1cc[c]cn1 + [H], 479
- C-H: CNNc1ccc[c]n1 + [H], 450

### NCc1cnnc(S)c1

- C-N: [NH2] + [CH2]c1cnnc(S)c1, 311
- C-C: [CH2]N + Sc1c[c]cnn1, 400
- C-S: NCc1c[c]nnc1 + [SH], 360
- N-H: [NH]Cc1cnnc(S)c1 + [H], 419
- C-H: N[CH]c1cnnc(S)c1 + [H], 327
- C-H: NCc1[c]nnc(S)c1 + [H], 454
- S-H: NCc1cnnc([S])c1 + [H], 366
- C-H: NCc1[c]c(S)nnc1 + [H], 468

### COC(=O)CC(C)C

- C-O: [CH3] + CC(C)CC([O])=O, 366
- C-O: C[O] + CC(C)C[C]=O, 419
- C-C: CO[C]=O + [CH2]C(C)C, 394
- C-C: [CH2]C(=O)OC + C[CH]C, 354
- C-C: C[CH]CC(=O)OC + [CH3], 372
- C-H: [CH2]OC(=O)CC(C)C + [H], 415
- C-H: COC(=O)[CH]C(C)C + [H], 395
- C-H: COC(=O)C[C](C)C + [H], 406
- C-H: [CH2]C(C)CC(=O)OC + [H], 426

### CC(C)C1COCO1

- C-C: [CH3] + C[CH]C1COCO1, 375
- C-C: C[CH]C + [CH]1COCO1, 360
- C-H: [CH2]C(C)C1COCO1 + [H], 427
- C-H: C[C](C)C1COCO1 + [H], 409
- C-H: CC(C)[C]1COCO1 + [H], 397
- C-H: CC(C)C1[CH]OCO1 + [H], 398
- C-H: CC(C)C1CO[CH]O1 + [H], 391